Tautomeric equilibria (calculated, gas phase, 298.15 K, machine-learned potential, ±2 kJ/mol)

tautomer A	tautomer B	ΔH (A to B) (kJ/mol)	ΔG (A to B) (kJ/mol)
C#Cc1[nH]c(F)nc1Cl	C#Cc1nc(F)[nH]c1Cl	10.4	10.1
C#Cc1[nH]c(OC)c(C(N)=O)c1N	C#CC1=C(N)C(C(N)=O)C(OC)=N1	24.8	29.8
C#Cc1[nH]c(OC)c(C(N)=O)c1N	C#Cc1[nH]c(OC)c(C(=N)O)c1N	59.8	63.4
C#Cc1[nH]c(OC)c(C(N)=O)c1N	C#CC1=C(N)C(C(=N)O)C(OC)=N1	82.5	88.5
C#Cc1[nH]c(OC)c(C(N)=O)c1N	C#CC1=C(N)C(=C(N)O)C(OC)=N1	42.7	46.2
C#Cc1[nH]ccc1S	C#CC1N=CC=C1S	77.3	78.6
C#Cc1[nH]ccc1S	C#CC1=C(S)CC=N1	59.3	60.6
C#Cc1[nH]ccc1S	C#CC1N=CCC1=S	100.3	101.6
C#Cc1[nH]ccc1S	C#CC1NC=CC1=S	73.7	76.0
C#Cc1[nH]nc(C(=O)OC)c1S	C#CC1=C(S)C(C(=O)OC)N=N1	118.7	116.3
C#Cc1[nH]nc(C(=O)OC)c1S	C#CC1N=NC(C(=O)OC)C1=S	166.0	165.4
C#Cc1[nH]nc(C(=O)OC)c1S	C#CC1N=NC(=C(O)OC)C1=S	153.7	156.7